Bond dissociation enthalpies (computed, gas phase, 298.15 K, machine-learned potential, ±0.6 kcal/mol):

**O=[N+]([O-])c1cccc(C=CCC(F)(F)F)c1**

bond: radicals formed | bond dissociation enthalpy (kcal/mol)
- C-N: O=[N+][O-] + FC(F)(F)CC=Cc1c[c]ccc1 | 73.2
- C-C: [CH2]C=Cc1cccc([N+](=O)[O-])c1 + F[C](F)F | 81.6
- C-H: O=[N+]([O-])c1cccc(C=C[CH]C(F)(F)F)c1 + hydrogen atom, [H] | 85.3
- C-C: [CH]=Cc1cccc([N+](=O)[O-])c1 + [CH2]C(F)(F)F | 103.5
- C-H: O=[N+]([O-])c1cccc([C]=CCC(F)(F)F)c1 + hydrogen atom, [H] | 104.8
- C-H: O=[N+]([O-])c1cccc(C=[C]CC(F)(F)F)c1 + hydrogen atom, [H] | 109.7
- C-H: O=[N+]([O-])c1cc[c]c(C=CCC(F)(F)F)c1 + hydrogen atom, [H] | 112.8
- C-H: O=[N+]([O-])c1c[c]cc(C=CCC(F)(F)F)c1 + hydrogen atom, [H] | 113.6
- C-H: O=[N+]([O-])c1[c]c(C=CCC(F)(F)F)ccc1 + hydrogen atom, [H] | 115.0
- C-H: O=[N+]([O-])c1[c]ccc(C=CCC(F)(F)F)c1 + hydrogen atom, [H] | 116.0
- C-C: O=[N+]([O-])c1c[c]ccc1 + [CH]=CCC(F)(F)F | 117.5
- C-F: O=[N+]([O-])c1cccc(C=CC[C](F)F)c1 + fluorine atom, [F] | 127.7

**O=[N+]([O-])c1cccc(C=CCCO)c1**

- C-C: [CH2]C=Cc1cccc([N+](=O)[O-])c1 + [CH2]O | 68.7
- C-N: O=[N+][O-] + OCCC=Cc1c[c]ccc1 | 73.5
- C-H: O=[N+]([O-])c1cccc(C=C[CH]CO)c1 + hydrogen atom, [H] | 82.0
- C-H: O=[N+]([O-])c1cccc(C=CC[CH]O)c1 + hydrogen atom, [H] | 95.1
- C-O: [CH2]CC=Cc1cccc([N+](=O)[O-])c1 + hydroxyl radical, [OH] | 95.3
- C-C: [CH]=Cc1cccc([N+](=O)[O-])c1 + [CH2]CO | 102.3
- C-H: O=[N+]([O-])c1cccc([C]=CCCO)c1 + hydrogen atom, [H] | 104.9
- O-H: [O]CCC=Cc1cccc([N+](=O)[O-])c1 + hydrogen atom, [H] | 105.9
- C-H: O=[N+]([O-])c1cccc(C=[C]CCO)c1 + hydrogen atom, [H] | 108.0
- C-H: O=[N+]([O-])c1cc[c]c(C=CCCO)c1 + hydrogen atom, [H] | 112.8
- C-H: O=[N+]([O-])c1c[c]cc(C=CCCO)c1 + hydrogen atom, [H] | 113.5
- C-H: O=[N+]([O-])c1[c]c(C=CCCO)ccc1 + hydrogen atom, [H] | 114.7
- C-H: O=[N+]([O-])c1[c]ccc(C=CCCO)c1 + hydrogen atom, [H] | 116.0
- C-C: O=[N+]([O-])c1c[c]ccc1 + [CH]=CCCO | 117.6

**O=[N+]([O-])c1cccc(C=CCO)c1**

- C-N: O=[N+][O-] + OCC=Cc1c[c]ccc1 | 73.3
- C-O: [CH2]C=Cc1cccc([N+](=O)[O-])c1 + hydroxyl radical, [OH] | 74.8
- C-H: O=[N+]([O-])c1cccc(C=C[CH]O)c1 + hydrogen atom, [H] | 75.4
- C-C: [CH]=Cc1cccc([N+](=O)[O-])c1 + [CH2]O | 97.6
- C-H: O=[N+]([O-])c1cccc([C]=CCO)c1 + hydrogen atom, [H] | 104.5
- O-H: [O]CC=Cc1cccc([N+](=O)[O-])c1 + hydrogen atom, [H] | 105.0
- C-H: O=[N+]([O-])c1cccc(C=[C]CO)c1 + hydrogen atom, [H] | 109.3
- C-H: O=[N+]([O-])c1cc[c]c(C=CCO)c1 + hydrogen atom, [H] | 112.7
- C-H: O=[N+]([O-])c1c[c]cc(C=CCO)c1 + hydrogen atom, [H] | 113.5
- C-H: O=[N+]([O-])c1[c]c(C=CCO)ccc1 + hydrogen atom, [H] | 114.6
- C-H: O=[N+]([O-])c1[c]ccc(C=CCO)c1 + hydrogen atom, [H] | 115.8
- C-C: O=[N+]([O-])c1c[c]ccc1 + [CH]=CCO | 117.3

**O=[N+]([O-])c1cccc(C=CCS)c1**

- C-S: [CH2]C=Cc1cccc([N+](=O)[O-])c1 + sulfanyl radical, [SH] | 56.1
- C-N: O=[N+][O-] + SCC=Cc1c[c]ccc1 | 73.4
- C-H: O=[N+]([O-])c1cccc(C=C[CH]S)c1 + hydrogen atom, [H] | 78.8
- S-H: O=[N+]([O-])c1cccc(C=CC[S])c1 + hydrogen atom, [H] | 87.7
- C-C: [CH]=Cc1cccc([N+](=O)[O-])c1 + [CH2]S | 95.3
- C-H: O=[N+]([O-])c1cccc([C]=CCS)c1 + hydrogen atom, [H] | 104.8
- C-H: O=[N+]([O-])c1cccc(C=[C]CS)c1 + hydrogen atom, [H] | 109.5
- C-H: O=[N+]([O-])c1cc[c]c(C=CCS)c1 + hydrogen atom, [H] | 112.7
- C-H: O=[N+]([O-])c1c[c]cc(C=CCS)c1 + hydrogen atom, [H] | 113.4
- C-H: O=[N+]([O-])c1[c]c(C=CCS)ccc1 + hydrogen atom, [H] | 114.9
- C-H: O=[N+]([O-])c1[c]ccc(C=CCS)c1 + hydrogen atom, [H] | 115.9
- C-C: O=[N+]([O-])c1c[c]ccc1 + [CH]=CCS | 117.7

**O=[N+]([O-])c1cccc(C=CCc2ccccc2)c1**

- C-N: O=[N+][O-] + [c]1cccc(C=CCc2ccccc2)c1 | 73.8
- C-H: O=[N+]([O-])c1cccc(C=C[CH]c2ccccc2)c1 + hydrogen atom, [H] | 78.4
- C-C: [CH2]C=Cc1cccc([N+](=O)[O-])c1 + phenyl radical, [c]1ccccc1 | 84.4
- C-C: [CH]=Cc1cccc([N+](=O)[O-])c1 + benzyl radical, [CH2]c1ccccc1 | 89.6
- C-H: O=[N+]([O-])c1cccc([C]=CCc2ccccc2)c1 + hydrogen atom, [H] | 103.1
- C-H: O=[N+]([O-])c1cccc(C=[C]Cc2ccccc2)c1 + hydrogen atom, [H] | 107.9
- C-H: O=[N+]([O-])c1cccc(C=CCc2c[c]ccc2)c1 + hydrogen atom, [H] | 112.6
- C-H: O=[N+]([O-])c1cc[c]c(C=CCc2ccccc2)c1 + hydrogen atom, [H] | 112.6
- C-H: O=[N+]([O-])c1cccc(C=CCc2[c]cccc2)c1 + hydrogen atom, [H] | 112.7
- C-H: O=[N+]([O-])c1cccc(C=CCc2cc[c]cc2)c1 + hydrogen atom, [H] | 112.9
- C-H: O=[N+]([O-])c1c[c]cc(C=CCc2ccccc2)c1 + hydrogen atom, [H] | 113.4
- C-H: O=[N+]([O-])c1[c]c(C=CCc2ccccc2)ccc1 + hydrogen atom, [H] | 114.6
- C-H: O=[N+]([O-])c1[c]ccc(C=CCc2ccccc2)c1 + hydrogen atom, [H] | 115.8
- C-C: O=[N+]([O-])c1c[c]ccc1 + [CH]=CCc1ccccc1 | 118.4

**OCC=Cc1cccc(-c2ccccc2)c1**

- C-O: hydroxyl radical, [OH] + [CH2]C=Cc1cccc(-c2ccccc2)c1 | 74.9
- C-H: O[CH]C=Cc1cccc(-c2ccccc2)c1 + hydrogen atom, [H] | 76.4
- C-C: [CH2]O + [CH]=Cc1cccc(-c2ccccc2)c1 | 98.9
- C-H: OCC=[C]c1cccc(-c2ccccc2)c1 + hydrogen atom, [H] | 104.2
- O-H: [O]CC=Cc1cccc(-c2ccccc2)c1 + hydrogen atom, [H] | 105.7
- C-H: OC[C]=Cc1cccc(-c2ccccc2)c1 + hydrogen atom, [H] | 109.4
- C-H: OCC=Cc1[c]c(-c2ccccc2)ccc1 + hydrogen atom, [H] | 112.1
- C-H: OCC=Cc1[c]ccc(-c2ccccc2)c1 + hydrogen atom, [H] | 112.5
- C-H: OCC=Cc1cccc(-c2[c]cccc2)c1 + hydrogen atom, [H] | 112.5
- C-H: OCC=Cc1cccc(-c2c[c]ccc2)c1 + hydrogen atom, [H] | 112.6
- C-H: OCC=Cc1c[c]cc(-c2ccccc2)c1 + hydrogen atom, [H] | 112.6
- C-H: OCC=Cc1cc[c]c(-c2ccccc2)c1 + hydrogen atom, [H] | 112.9
- C-H: OCC=Cc1cccc(-c2cc[c]cc2)c1 + hydrogen atom, [H] | 113.0
- C-C: [CH]=CCO + [c]1cccc(-c2ccccc2)c1 | 116.8
- C-C: OCC=Cc1c[c]ccc1 + phenyl radical, [c]1ccccc1 | 118.0

**OCC=Cc1cccc(C(F)(F)F)c1**

- C-O: hydroxyl radical, [OH] + [CH2]C=Cc1cccc(C(F)(F)F)c1 | 74.8
- C-H: O[CH]C=Cc1cccc(C(F)(F)F)c1 + hydrogen atom, [H] | 75.7
- C-C: [CH2]O + [CH]=Cc1cccc(C(F)(F)F)c1 | 97.7
- C-H: OCC=[C]c1cccc(C(F)(F)F)c1 + hydrogen atom, [H] | 104.2
- O-H: [O]CC=Cc1cccc(C(F)(F)F)c1 + hydrogen atom, [H] | 105.2
- C-H: OC[C]=Cc1cccc(C(F)(F)F)c1 + hydrogen atom, [H] | 109.3
- C-C: OCC=Cc1c[c]ccc1 + F[C](F)F | 110.3
- C-H: OCC=Cc1[c]ccc(C(F)(F)F)c1 + hydrogen atom, [H] | 112.6
- C-H: OCC=Cc1c[c]cc(C(F)(F)F)c1 + hydrogen atom, [H] | 113.3
- C-H: OCC=Cc1[c]c(C(F)(F)F)ccc1 + hydrogen atom, [H] | 113.6
- C-H: OCC=Cc1cc[c]c(C(F)(F)F)c1 + hydrogen atom, [H] | 114.5
- C-C: [CH]=CCO + FC(F)(F)c1c[c]ccc1 | 117.2
- C-F: OCC=Cc1cccc([C](F)F)c1 + fluorine atom, [F] | 119.1

**OCC=Cc1cccc(C2CC2)c1**

- C-O: hydroxyl radical, [OH] + [CH2]C=Cc1cccc(C2CC2)c1 | 75.8
- C-H: O[CH]C=Cc1cccc(C2CC2)c1 + hydrogen atom, [H] | 77.4
- C-H: OCC=Cc1cccc([C]2CC2)c1 + hydrogen atom, [H] | 97.6
- C-C: [CH2]O + [CH]=Cc1cccc(C2CC2)c1 | 97.8
- C-H: OCC=[C]c1cccc(C2CC2)c1 + hydrogen atom, [H] | 105.0
- O-H: [O]CC=Cc1cccc(C2CC2)c1 + hydrogen atom, [H] | 105.7
- C-H: OCC=Cc1cccc(C2[CH]C2)c1 + hydrogen atom, [H] | 108.2
- C-H: OC[C]=Cc1cccc(C2CC2)c1 + hydrogen atom, [H] | 109.4
- C-H: OCC=Cc1[c]c(C2CC2)ccc1 + hydrogen atom, [H] | 111.6
- C-H: OCC=Cc1cc[c]c(C2CC2)c1 + hydrogen atom, [H] | 112.5
- C-H: OCC=Cc1c[c]cc(C2CC2)c1 + hydrogen atom, [H] | 112.5
- C-C: OCC=Cc1c[c]ccc1 + [CH]1CC1 | 112.6
- C-H: OCC=Cc1[c]ccc(C2CC2)c1 + hydrogen atom, [H] | 112.6
- C-C: [CH]=CCO + [c]1cccc(C2CC2)c1 | 116.7